## Computed enthalpies of isomers (gas phase, 298.15 K)

### C11H24OSi (±0.02 eV)

isomer: ΔH relative to the lowest isomer listed (eV)
CC(C)[C@@H]1CCCO[C@H]1[Si](C)(C)C: 0.374
C[Si](C)(C)C1(CCO)CCCCC1: 0.234
C[Si](C)(C)[C@H]1CC[C@H](CCO)CC1: 0.000
C[Si](C)(C)[C@@H]1CCCC[C@@H](CO)C1: 0.258

### C10H18O2 (±0.01 eV)

CC[C@H]1CC[C@H](OC(C)=O)CC1: 0.000
CC[C@H]1CC[C@@H](OC(C)=O)CC1: 0.072

### C10H22N2O (±0.02 eV)

CN[C@@H]1[C@@H](N)[C@H](C(C)C)CO[C@@H]1C: 0.128
CN[C@@H]1CCCO[C@@H]1NC(C)(C)C: 0.000
CN(C)[C@@H](CCO)[C@H]1CCCCN1: 0.342

### C8H15NO4S2 (±0.011 eV)

CC(=O)N[C@@H]1SCC[C@@H]1S(=O)(=O)CCO: 0.000
CC(=O)N[C@@H]1SCC[C@H]1S(=O)(=O)CCO: 0.012

### C4H9ClN2O2 (±0.018 eV)

NCCOC(=O)NCCl: 0.188
N[C@@H](O)C(=O)NCCCl: 0.000
N[C@@H](CO)C(=O)NCCl: 0.276
NCCNC(=O)OCCl: 0.291
CO[C@@H](N)C(=O)NCCl: 0.649

### C7H13NO3 (±0.02 eV)

CC(=O)[C@@H](O)CC(=O)CCN: 0.857
CC(=O)NC/C(O)=C\CCO: 0.755
COC(CCC#N)(OC)OC: 1.905
CC[C@@H](O)CC(=O)CC(N)=O: 0.073
CN(C)/C=C/C(=O)OCCO: 1.331
NCCC(=O)C[C@@H](O)[C@@H]1CO1: 2.112
NCCOC(=O)/C=C/CCO: 1.316
CN(C)[C@@H](O)CC(=O)CC=O: 1.591
CCCC(=O)C[C@@H](O)C(N)=O: 0.000
COC(CO)(CCC#N)OC: 1.846
CC(=O)CCC(=O)C[C@@H](N)O: 0.505
CC(C)(C)C/C(O)=C/[N+](=O)[O-]: 3.288